# Deprotonation enthalpies of COc1ccc(CC(F)C#N)cc1, calculated (gas phase, 298.15 K, ±0.6 kcal/mol)

ion formed,atom,deprotonation enthalpy (kcal/mol)
COc1ccc(C[C-](F)C#N)cc1,C,369.6